Calculated positions (Å), molecules relaxed and distorted. Atoms in the order of the SMILES, hydrogens last

CC(=O)C/C=C/C=N\C(F)(F)F

Relaxed:
20
positions
C 1.045 0.608 3.609
C 0.015 0.176 2.601
O -1.173 0.285 2.800
C 0.556 -0.427 1.314
C -0.486 -0.589 0.263
C -0.313 -0.249 -1.020
C -1.401 -0.460 -1.968
N -1.443 -0.241 -3.228
C -0.289 0.280 -3.860
F -0.517 0.425 -5.158
F 0.064 1.484 -3.384
F 0.779 -0.525 -3.734
H 0.564 0.863 4.547
H 1.580 1.478 3.225
H 1.782 -0.180 3.763
H 0.969 -1.405 1.588
H 1.399 0.165 0.955
H -1.436 -0.999 0.584
H 0.619 0.176 -1.362
H -2.314 -0.864 -1.537

66.4 kJ/mol higher:
20
positions
C 1.045 0.608 3.609
C 0.015 0.176 2.601
O -1.173 0.285 2.800
C 0.556 -0.427 1.314
C -0.486 -0.589 0.263
C -0.202 -0.198 -1.061
C -1.401 -0.460 -1.968
N -1.443 -0.241 -3.228
C -0.289 0.280 -3.860
F -0.517 0.425 -5.158
F 0.064 1.484 -3.384
F 0.779 -0.525 -3.734
H 0.564 0.863 4.547
H 1.580 1.478 3.225
H 1.782 -0.180 3.763
H 0.969 -1.405 1.588
H 1.399 0.165 0.955
H -1.436 -0.999 0.584
H 0.619 0.176 -1.362
H -2.314 -0.864 -1.537

COc1ccnc(C#N)n1

Relaxed:
15
positions
C 0.274 1.980 1.616
O -0.773 1.043 1.331
C -0.518 0.138 0.394
C -1.522 -0.798 0.099
C -1.226 -1.722 -0.873
N -0.046 -1.748 -1.525
C 0.809 -0.813 -1.154
C 2.090 -0.807 -1.833
N 3.114 -0.791 -2.370
N 0.649 0.140 -0.227
H -0.122 2.613 2.401
H 1.167 1.461 1.950
H 0.510 2.564 0.731
H -2.465 -0.779 0.620
H -1.942 -2.480 -1.160

159.2 kJ/mol higher:
15
positions
C 0.274 1.966 1.588
O -0.807 0.954 1.358
C -0.475 0.182 0.354
C -1.539 -0.807 0.158
C -1.187 -1.752 -0.860
N -0.019 -1.793 -1.519
C 0.826 -0.799 -1.091
C 2.077 -0.801 -1.860
N 3.128 -0.852 -2.394
N 0.679 0.093 -0.232
H -0.112 2.613 2.423
H 1.197 1.473 1.933
H 0.493 2.476 0.834
H -2.412 -0.783 0.603
H -1.960 -2.531 -1.131

CC(C)CC(=O)Cc1ccccc1

37.1 kJ/mol higher:
29
positions
C -1.006 -1.529 1.476
C -0.769 -2.342 0.210
C -2.075 -2.929 -0.308
C -0.116 -1.482 -0.863
C 1.299 -1.057 -0.542
O 2.003 -1.672 0.228
C 1.793 0.208 -1.220
C 1.194 1.407 -0.526
C 1.520 1.669 0.806
C 0.952 2.748 1.471
C 0.048 3.578 0.815
C -0.212 3.259 -0.459
C 0.287 2.240 -1.175
H -1.457 -2.145 2.254
H -1.684 -0.696 1.272
H -0.074 -1.121 1.866
H -0.081 -3.156 0.446
H -2.777 -2.135 -0.572
H -2.549 -3.553 0.449
H -1.912 -3.541 -1.196
H -0.720 -0.592 -1.063
H -0.058 -2.030 -1.811
H 2.880 0.220 -1.154
H 1.496 0.205 -2.270
H 2.218 1.019 1.319
H 1.213 2.940 2.502
H -0.393 4.418 1.332
H -0.982 3.963 -1.029
H 0.028 2.044 -2.207

Relaxed:
29
positions
C -1.006 -1.529 1.476
C -0.769 -2.342 0.210
C -2.075 -2.929 -0.308
C -0.116 -1.482 -0.863
C 1.299 -1.057 -0.542
O 2.003 -1.672 0.228
C 1.793 0.208 -1.220
C 1.194 1.407 -0.526
C 1.520 1.669 0.806
C 0.952 2.748 1.471
C 0.048 3.578 0.815
C -0.283 3.323 -0.511
C 0.287 2.240 -1.175
H -1.457 -2.145 2.254
H -1.684 -0.696 1.272
H -0.074 -1.121 1.866
H -0.081 -3.156 0.446
H -2.777 -2.135 -0.572
H -2.549 -3.553 0.449
H -1.912 -3.541 -1.196
H -0.720 -0.592 -1.063
H -0.058 -2.030 -1.811
H 2.880 0.220 -1.154
H 1.496 0.205 -2.270
H 2.218 1.019 1.319
H 1.213 2.940 2.502
H -0.393 4.418 1.332
H -0.982 3.963 -1.029
H 0.028 2.044 -2.207

C=C[C@@H](CO)SC#N

Relaxed:
15
positions
C -0.850 2.189 0.693
C -0.798 0.924 0.280
C 0.462 0.257 -0.153
C 0.814 -0.953 0.706
O 2.050 -1.528 0.358
S 0.393 -0.217 -1.933
C -0.945 -1.248 -1.863
N -1.862 -1.959 -1.812
H -1.779 2.635 1.017
H 0.035 2.811 0.715
H -1.696 0.316 0.264
H 1.297 0.959 -0.143
H -0.002 -1.681 0.662
H 0.910 -0.614 1.737
H 1.971 -1.894 -0.527

32.8 kJ/mol higher:
15
positions
C -0.850 2.189 0.693
C -0.798 0.924 0.280
C 0.462 0.257 -0.153
C 0.814 -0.953 0.706
O 2.050 -1.528 0.358
S 0.286 -0.300 -1.927
C -0.945 -1.248 -1.863
N -1.862 -1.959 -1.812
H -1.779 2.635 1.017
H 0.035 2.811 0.715
H -1.696 0.316 0.264
H 1.297 0.959 -0.143
H -0.002 -1.681 0.662
H 0.910 -0.614 1.737
H 1.971 -1.894 -0.527

CC(=O)O[C@@H]1C=CCC[C@@H]1O

113.9 kJ/mol higher:
23
positions
C -1.467 -3.153 0.094
C -0.241 -2.344 -0.165
O 0.768 -2.690 -0.651
O -0.331 -1.097 0.411
C 0.705 -0.145 0.340
C 0.659 0.696 1.562
C 0.307 1.978 1.468
C -0.035 2.687 0.222
C -0.320 1.565 -0.901
C 0.723 0.609 -0.852
O 0.610 -0.206 -2.073
H -2.374 -2.645 -0.334
H -1.340 -4.052 -0.428
H -1.731 -3.202 1.128
H 1.678 -0.804 0.410
H 0.847 0.239 2.505
H 0.336 2.672 2.331
H -0.867 3.345 0.340
H 0.743 3.366 -0.092
H -0.361 2.100 -1.896
H -1.249 1.133 -0.739
H 1.690 1.109 -0.933
H 1.031 -1.101 -1.907

Relaxed:
23
positions
C -1.493 -3.116 0.093
C -0.245 -2.306 -0.086
O 0.763 -2.695 -0.626
O -0.392 -1.082 0.443
C 0.760 -0.204 0.378
C 0.684 0.702 1.567
C 0.348 1.991 1.476
C -0.017 2.663 0.187
C -0.310 1.649 -0.911
C 0.764 0.584 -0.930
O 0.558 -0.234 -2.061
H -2.336 -2.580 -0.336
H -1.372 -4.080 -0.387
H -1.690 -3.247 1.155
H 1.647 -0.834 0.431
H 0.918 0.266 2.529
H 0.342 2.593 2.376
H -0.878 3.313 0.347
H 0.804 3.320 -0.117
H -0.353 2.128 -1.889
H -1.272 1.164 -0.735
H 1.748 1.073 -0.984
H 1.017 -1.069 -1.922

C/C(CS(C)(=O)=O)=N/O

21.8 kJ/mol higher:
18
positions
C -2.327 0.112 0.205
C -0.914 0.627 0.415
C 0.089 -0.281 1.085
S 0.880 -1.412 -0.047
C 1.695 -0.400 -1.227
O 1.841 -2.163 0.706
O -0.181 -2.113 -0.711
N -0.666 1.786 -0.013
O 0.689 2.156 0.195
H -2.773 -0.095 1.221
H -2.273 -0.844 -0.355
H -2.954 0.845 -0.293
H -0.378 -0.901 1.806
H 0.908 0.323 1.513
H 1.017 0.193 -1.703
H 2.454 0.194 -0.730
H 2.157 -1.086 -1.889
H 0.661 3.083 -0.136

Relaxed:
18
positions
C -2.310 0.099 0.231
C -0.920 0.618 0.401
C 0.105 -0.249 1.067
S 0.867 -1.421 -0.048
C 1.718 -0.419 -1.222
O 1.834 -2.151 0.716
O -0.180 -2.120 -0.736
N -0.679 1.800 -0.027
O 0.664 2.171 0.176
H -2.756 -0.097 1.207
H -2.287 -0.840 -0.319
H -2.917 0.826 -0.300
H -0.357 -0.893 1.815
H 0.904 0.330 1.520
H 1.001 0.208 -1.743
H 2.463 0.180 -0.707
H 2.187 -1.121 -1.908
H 0.664 3.082 -0.124

N#Cc1ccc(N2C[C@@H]2C(N)=O)cc1

384.6 kJ/mol higher:
23
positions
N -2.708 4.999 -0.173
C -2.219 3.950 -0.137
C -1.612 2.652 -0.095
C -0.430 2.456 0.623
C 0.156 1.202 0.661
C -0.077 0.075 0.197
N 0.130 -1.154 0.088
C 0.392 -1.910 -1.126
C 1.516 -1.341 -0.326
C 2.384 -2.226 0.517
N 1.722 -2.910 1.480
O 3.575 -2.322 0.295
C -1.613 0.329 -0.731
C -2.202 1.583 -0.771
H 0.023 3.286 1.146
H 1.069 1.043 1.217
H 0.186 -2.969 -1.067
H 0.173 -1.427 -2.069
H 2.036 -0.493 -0.754
H 2.257 -3.473 2.114
H 0.778 -2.648 1.700
H -2.069 -0.504 -1.248
H -3.116 1.740 -1.324

Relaxed:
23
positions
N -2.708 4.999 -0.173
C -2.219 3.950 -0.137
C -1.612 2.652 -0.095
C -0.430 2.456 0.623
C 0.156 1.202 0.661
C -0.432 0.134 -0.017
N 0.130 -1.154 0.088
C 0.392 -1.910 -1.126
C 1.516 -1.341 -0.326
C 2.384 -2.226 0.517
N 1.722 -2.910 1.480
O 3.575 -2.322 0.295
C -1.613 0.329 -0.731
C -2.202 1.583 -0.771
H 0.023 3.286 1.146
H 1.069 1.043 1.217
H 0.186 -2.969 -1.067
H 0.173 -1.427 -2.069
H 2.036 -0.493 -0.754
H 2.257 -3.473 2.114
H 0.778 -2.648 1.700
H -2.069 -0.504 -1.248
H -3.116 1.740 -1.324

OO[C@@H]1C[C@@H](F)CO1

Relaxed:
15
positions
O -1.507 1.105 -2.257
O -0.692 1.369 -1.095
C -0.935 0.320 -0.187
C -0.114 0.657 1.058
C 0.953 -0.428 1.102
F 0.575 -1.413 2.007
C 0.922 -0.996 -0.298
O -0.446 -0.898 -0.691
H -1.070 0.318 -2.612
H -2.007 0.205 -0.047
H -0.713 0.634 1.963
H 0.326 1.646 0.948
H 1.934 -0.072 1.406
H 1.559 -0.402 -0.958
H 1.215 -2.041 -0.336

103.3 kJ/mol higher:
15
positions
O -1.507 1.105 -2.257
O -0.692 1.369 -1.095
C -0.935 0.320 -0.187
C 0.006 0.662 0.877
C 0.953 -0.428 1.102
F 0.575 -1.413 2.007
C 0.922 -0.996 -0.298
O -0.446 -0.898 -0.691
H -1.070 0.318 -2.612
H -2.007 0.205 -0.047
H -0.713 0.634 1.963
H 0.326 1.646 0.948
H 1.934 -0.072 1.406
H 1.559 -0.402 -0.958
H 1.215 -2.041 -0.336